# Computed isomers (gas phase, 298.15 K)

## C15H24N4O2S (±0.3 kcal/mol)

isomer: relative enthalpy (kcal/mol)
- CC(C)N(CN)[C@H]1CCS[C@H](NC(=O)Nc2ccccc2)O1: 0.0
- CC(C)N(CN)[C@H]1CCS[C@@H](NC(=O)Nc2ccccc2)O1: 1.1

## C5H4F2N2O (±0.5 kcal/mol)

- FCOc1cc(F)ncn1: 0.0
- FC(F)Oc1ccnnc1: 26.2

## C13H17NO2S2 (±0.8 kcal/mol)

- O=C(Nc1ccsc1)[C@]1(S)C[C@@H]2CCC[C@H]2CO1: 0.0
- CS(=O)(=O)C/C(=N/[C@H]1CCSC1)c1ccccc1: 16.3